# Computed conformers (isolated molecules, atoms numbered as in the SMILES, hydrogens last, from a machine-learned potential, ±0.1 kcal/mol)

## COC[C@@H]1CC[C@@H](Oc2ccccc2)CC1

| conformer | shape | ΔE (kcal/mol) |
| --- | --- | --- |
| 1 | C1-O2-C3-C4 -179°; O2-C3-C4-C5 63°; C6-C7-O8-C9 -77°; C7-O8-C9-C10 -5°; C3 on C4 equatorial; O8 on C7 equatorial | 0.00 |
| 2 | C1-O2-C3-C4 -73°; O2-C3-C4-C5 -57°; C6-C7-O8-C9 -79°; C7-O8-C9-C10 -1°; C3 on C4 equatorial; O8 on C7 equatorial | 0.93 |
| 3 | C1-O2-C3-C4 179°; O2-C3-C4-C5 -58°; C6-C7-O8-C9 -76°; C7-O8-C9-C10 -6°; C3 on C4 axial; O8 on C7 axial | 1.45 |
| 4 | C1-O2-C3-C4 179°; O2-C3-C4-C5 63°; C6-C7-O8-C9 -166°; C7-O8-C9-C10 9°; C3 on C4 axial; O8 on C7 axial | 2.10 |
| 5 | C1-O2-C3-C4 -67°; O2-C3-C4-C5 -50°; C6-C7-O8-C9 -163°; C7-O8-C9-C10 5°; C3 on C4 axial; O8 on C7 axial | 2.38 |

## COC[C@@H]1CC[C@@H](P(C)C)CC1

| conformer | shape | ΔE (kcal/mol) |
| --- | --- | --- |
| 1 | C1-O2-C3-C4 179°; O2-C3-C4-C5 -61°; C6-C7-P8-C9 -68°; C3 on C4 equatorial; P8 on C7 equatorial | 0.00 |
| 2 | C1-O2-C3-C4 -179°; O2-C3-C4-C5 -175°; C6-C7-P8-C9 -178°; C3 on C4 equatorial; P8 on C7 equatorial | 0.98 |
| 3 | C1-O2-C3-C4 -79°; O2-C3-C4-C5 83°; C6-C7-P8-C9 -70°; C3 on C4 equatorial; P8 on C7 equatorial | 3.70 |
| 4 | C1-O2-C3-C4 179°; O2-C3-C4-C5 -65°; C6-C7-P8-C9 -76° | 5.38 |

## COC[C@@H]1CC[C@@H](SC)CC1

| conformer | shape | ΔE (kcal/mol) |
| --- | --- | --- |
| 1 | C1-O2-C3-C4 -180°; O2-C3-C4-C5 -175°; C6-C7-S8-C9 -169°; C3 on C4 equatorial; S8 on C7 equatorial | 0.00 |
| 2 | C1-O2-C3-C4 179°; O2-C3-C4-C5 -61°; C6-C7-S8-C9 -169°; C3 on C4 equatorial; S8 on C7 equatorial | 0.02 |
| 3 | C1-O2-C3-C4 179°; O2-C3-C4-C5 -62°; C6-C7-S8-C9 60°; C3 on C4 equatorial; S8 on C7 equatorial | 0.52 |
| 4 | C1-O2-C3-C4 -72°; O2-C3-C4-C5 -56°; C6-C7-S8-C9 -66°; C3 on C4 equatorial; S8 on C7 equatorial | 1.01 |
| 5 | C1-O2-C3-C4 71°; O2-C3-C4-C5 177°; C6-C7-S8-C9 -66°; C3 on C4 equatorial; S8 on C7 equatorial | 1.02 |